Enthalpies of homolysis of C=CCC=NCC(C)C (calculated, isolated molecules, 298.15 K, from a machine-learned potential, ±2 kJ/mol)

bond,radicals formed,enthalpy of homolysis (kJ/mol)
C-C,[CH2]C=C (allyl radical) + [CH]=NCC(C)C,315.0
C-N,C=CCC=[N] + [CH2]C(C)C,318.7
C-C,[CH2]N=CCC=C + C[CH]C (isopropyl radical),323.5
C-H,C=C[CH]C=NCC(C)C + [H] (hydrogen atom),325.5
C-H,C=CCC=N[CH]C(C)C + [H] (hydrogen atom),364.2
C-C,[CH]=C (vinyl radical) + [CH2]C=NCC(C)C,372.8
C-C,C=CCC=NC[CH]C + [CH3] (methyl radical),376.1
C-H,C=CC[C]=NCC(C)C + [H] (hydrogen atom),408.5
C-H,C=CCC=NC[C](C)C + [H] (hydrogen atom),410.7
C-H,[CH2]C(C)CN=CCC=C + [H] (hydrogen atom),427.7
C-H,C=[C]CC=NCC(C)C + [H] (hydrogen atom),453.9
C-H,[CH]=CCC=NCC(C)C + [H] (hydrogen atom),467.1